# Calculated enthalpies of isomers (isolated molecules, 298.15 K)

## C13H17NO3 (±0.3 kcal/mol)

| isomer | ΔH relative to the lowest isomer listed (kcal/mol) |
| --- | --- |
| COc1ccc(COC(=O)/C=C/N(C)C)cc1 | 0.0 |
| COc1ccc(COC(=O)/C=C\N(C)C)cc1 | 5.6 |

## C12H17NS (±0.6 kcal/mol)

| isomer | ΔH relative to the lowest isomer listed (kcal/mol) |
| --- | --- |
| Nc1ccc([C@H]2CC[C@H](S)CC2)cc1 | 0.0 |
| Nc1ccc(CSCC2CCC2)cc1 | 26.7 |
| CSCN(C)/C=C/c1ccc(C)cc1 | 27.6 |
| CS/C=C/N(C)CCc1ccccc1 | 32.7 |
| CN(/C=C/c1cccs1)CC1CCC1 | 51.4 |
| CN(/C=C/C1CCC1)Cc1cccs1 | 55.0 |

## C7H11BO4 (±0.2 kcal/mol)

| isomer | ΔH relative to the lowest isomer listed (kcal/mol) |
| --- | --- |
| C=C(CO/C=C/B(O)O)C(C)=O | 0.0 |
| C=C(CO/C=C\B(O)O)C(C)=O | 0.1 |

## C13H17FS (±0.7 kcal/mol)

| isomer | ΔH relative to the lowest isomer listed (kcal/mol) |
| --- | --- |
| CS[C@H]1CC[C@H](c2ccc(F)cc2)CC1 | 0.0 |
| CC(C)(C)c1cccc2c1C[C@@H](F)CS2 | 1.6 |

## C17H23NO3S (±0.9 kcal/mol)

| isomer | ΔH relative to the lowest isomer listed (kcal/mol) |
| --- | --- |
| O=S(=O)(Nc1ccccc1)[C@@]12CCCC[C@@H]1[C@H]1CCC[C@H]1O2 | 0.0 |
| O=C(O)c1ccccc1S[C@@H]1CO[C@H]2CCCNCC[C@@H]2C1 | 4.8 |
| O=S(=O)(N[C@@H]1CC[C@@H]2C[C@@H]3CC[C@@H]3O[C@H]2C1)c1ccccc1 | 21.1 |
| O=S(=O)(Nc1ccc2c(c1)C[C@@H]1CC[C@@H]1C2)[C@H]1CCCCO1 | 21.6 |
| O=C(O[C@@]12CCCCC[C@H]1CCCC2)c1ccc(/C=N/O)s1 | 24.1 |

## C11H14O2 (±0.6 kcal/mol)

| isomer | ΔH relative to the lowest isomer listed (kcal/mol) |
| --- | --- |
| CC(C)c1ccc(CC(=O)O)cc1 | 0.0 |
| O[C@@H]1C[C@@H](Cc2ccccc2)CO1 | 21.0 |
| COc1cccc(/C=C/CCO)c1 | 42.1 |
| CC/C=C\OCOc1ccccc1 | 45.8 |
| C(=C\C1CCC1)/OCc1ccco1 | 77.0 |
| C=C/C=C(/C(=O)[C@@H]1CO1)C1CCC1 | 93.5 |

## C7H18SSi (±0.4 kcal/mol)

| isomer | ΔH relative to the lowest isomer listed (kcal/mol) |
| --- | --- |
| CCCSC[Si](C)(C)C | 0.0 |
| CSCCC[Si](C)(C)C | 2.2 |

## C14H13N3O3S (±0.3 kcal/mol)

| isomer | ΔH relative to the lowest isomer listed (kcal/mol) |
| --- | --- |
| C=Cc1nccc(S(=O)(=O)Nc2ccccc2)c1/C=N/O | 0.0 |
| C=Cc1nccc(S(=O)(=O)Nc2ccccc2)c1/C=N\O | 0.1 |